# Conformers of C=Cc1cc(S(C)(=O)=O)nc(C(C)(C)C)n1, computed (gas phase, atoms numbered as in the SMILES, hydrogens last, machine-learned potential, ±0.4 kJ/mol)

{"conformer": "1", "shape": "C1-C2-C3-C4 179°; C4-C5-S6-C7 -137°; N10-C11-C12-C13 -176°", "energy_above_the_lowest_kj_per_mol": 0.00}
{"conformer": "2", "shape": "C1-C2-C3-C4 -179°; C4-C5-S6-C7 139°; N10-C11-C12-C13 6°", "energy_above_the_lowest_kj_per_mol": 0.10}
{"conformer": "3", "shape": "C1-C2-C3-C4 5°; C4-C5-S6-C7 135°; N10-C11-C12-C13 5°", "energy_above_the_lowest_kj_per_mol": 1.95}
{"conformer": "4", "shape": "C1-C2-C3-C4 3°; C4-C5-S6-C7 134°; N10-C11-C12-C13 173°", "energy_above_the_lowest_kj_per_mol": 2.90}